Calculated bond dissociation enthalpies of CN(C)CNC(=O)NCCO (gas phase, 298.15 K, ±0.02 eV):

bond	radicals formed	bond dissociation enthalpy (eV)
C-N	[CH3] + C[N]CNC(=O)NCCO	3.545
C-N	C[N]C + [CH2]NC(=O)NCCO	3.398
C-N	[CH2]N(C)C + [NH]C(=O)NCCO	3.829
C-N	CN(C)C[NH] + O=[C]NCCO	4.239
C-N	CN(C)CN[C]=O + [NH]CCO	4.164
C-N	CN(C)CNC([NH])=O + [CH2]CO	4.127
C-C	[CH2]NC(=O)NCN(C)C + [CH2]O	3.597
C-O	[CH2]CNC(=O)NCN(C)C + [OH]	4.222
C-H	[CH2]N(C)CNC(=O)NCCO + [H]	4.107
C-H	CN(C)[CH]NC(=O)NCCO + [H]	4.024
N-H	CN(C)C[N]C(=O)NCCO + [H]	4.579
N-H	CN(C)CNC(=O)[N]CCO + [H]	4.507
C-H	CN(C)CNC(=O)N[CH]CO + [H]	4.067
C-H	CN(C)CNC(=O)NC[CH]O + [H]	3.995
O-H	CN(C)CNC(=O)NCC[O] + [H]	4.624